Geometry and vibrations, calculated (isolated molecules, Å, at the energy minimum)

C1C[C@H](NC[C@@H]2CC[C@H]3CCSCC[C@H]3C2)[C@H]2CC[C@@H]2N1, C18H32N2S

Harmonic vibrations (cm^-1): 15, 22, 39, 64, 76, 103, 132, 167, 177, 191, 206, 225, 233, 247, 278, 293, 323, 334, 342, 355, 377, 418, 429, 448, 468, 485, 495, 515, 540, 571, 600, 631, 647, 653, 710, 729, 780, 802, 806, 815, 822, 860, 869, 884, 891, 901, 918, 927, 934, 949, 962, 972, 991, 996, 1017, 1020, 1031, 1042, 1056, 1059, 1064, 1085, 1095, 1107, 1114, 1123, 1132, 1144, 1154, 1167, 1174, 1176, 1191, 1198, 1204, 1211, 1222, 1230, 1232, 1238, 1254, 1260, 1269, 1271, 1287, 1290, 1298, 1307, 1312, 1324, 1328, 1329, 1337, 1343, 1348, 1361, 1364, 1371, 1377, 1383, 1387, 1400, 1409, 1413, 1417, 1422, 1425, 1467, 1474, 1483, 1485, 1486, 1490, 1495, 1496, 1497, 1499, 1502, 1512, 1516, 1517, 2907, 2931, 2977, 2989, 3002, 3003, 3007, 3012, 3017, 3020, 3028, 3033, 3034, 3034, 3047, 3051, 3057, 3058, 3062, 3062, 3064, 3067, 3071, 3081, 3094, 3097, 3101, 3116, 3124, 3134, 3483, 3486
Zero-point energy: 1277.4 kJ/mol
Entropy at 298.15 K (vibrations below 60 cm^-1 counted as 60): 599.3 J/(mol K)
Rotational constants (GHz): 0.876, 0.091, 0.088

53
C18H32N2S
H -2.8341 1.3925 1.5803
H 4.2753 -1.8924 -3.7928
H -1.7535 -1.2716 2.5544
C -1.3113 -0.5741 0.5602
H 0.3396 -0.1484 -5.7273
H 2.9091 -0.2846 -2.0057
H 0.7679 1.9272 1.7325
C -0.1950 1.4703 1.4881
H -1.1435 -1.5718 0.1561
C 2.1707 -0.5475 -4.6066
N 2.6238 -1.8469 -5.0426
C -0.3155 0.8124 3.9135
H 3.5668 -3.4648 -4.1087
C 1.2831 -0.5126 -3.3678
H -3.4112 2.8818 3.7592
H 0.4504 -1.2086 -3.5211
H -1.7020 -0.2449 5.2112
C 0.0272 0.0977 0.8538
H 3.2427 -2.7367 -1.7554
C 2.5766 -2.3606 -2.5372
H -4.4503 0.6537 3.0298
H -0.4266 0.5888 6.0580
H -1.2870 2.4656 3.0262
H -3.1696 -1.0665 1.5431
C -2.4176 0.7692 2.3826
C 0.8759 0.2325 -0.4013
H 1.7613 -1.5807 -0.2450
H -0.2095 1.1735 -3.6554
C 2.0531 -0.9669 -2.1516
C -1.1074 0.6654 5.2099
H 1.4945 1.6722 -3.5272
H 1.5574 1.1211 -6.0120
H 1.7621 0.8486 -0.1794
C 0.8188 0.8811 -3.8523
S -2.1656 2.0643 5.6429
H 0.5810 -0.5317 1.5616
C -3.4680 0.7451 3.5000
N 1.2408 -1.0676 -0.9488
C -1.0780 1.4308 2.7404
C 1.1770 0.3991 -5.2939
H 1.7117 -3.0290 -2.5692
C 3.3264 -2.4263 -3.8847
H 0.3023 0.7702 -1.1606
H 3.0695 0.0395 -4.3849
H -0.6705 2.1167 0.7424
H 1.8163 -2.4220 -5.2595
C -3.4869 1.9874 4.3786
H 0.0733 -0.1734 3.6466
H -4.4247 2.0412 4.9287
H 0.5523 1.4490 4.1009
H -1.8186 0.0020 -0.2225
H -3.3571 -0.1469 4.1174
C -2.2033 -0.6226 1.7953

C1CC(NC[C@H]2CCNCC[C@H]3CCCC[C@H]32)C1, C16H30N2

Harmonic vibrations (cm^-1): 29, 34, 43, 90, 114, 127, 146, 179, 181, 214, 220, 246, 282, 297, 319, 344, 365, 372, 373, 409, 440, 463, 496, 524, 538, 608, 629, 664, 723, 751, 780, 790, 805, 810, 833, 855, 868, 870, 902, 905, 913, 934, 941, 946, 952, 986, 994, 998, 1011, 1044, 1056, 1062, 1071, 1086, 1099, 1104, 1119, 1133, 1136, 1155, 1163, 1178, 1193, 1196, 1201, 1221, 1228, 1236, 1249, 1260, 1267, 1268, 1283, 1285, 1295, 1298, 1298, 1304, 1322, 1334, 1345, 1353, 1365, 1370, 1372, 1380, 1384, 1385, 1395, 1401, 1407, 1410, 1433, 1444, 1478, 1481, 1484, 1488, 1491, 1496, 1496, 1497, 1508, 1509, 1510, 1517, 1524, 1530, 2930, 2940, 2941, 2972, 2979, 3002, 3010, 3013, 3026, 3029, 3031, 3036, 3038, 3045, 3052, 3053, 3059, 3064, 3066, 3071, 3072, 3078, 3089, 3096, 3104, 3113, 3120, 3134, 3491, 3545
Zero-point energy: 1179.0 kJ/mol
Entropy at 298.15 K (vibrations below 60 cm^-1 counted as 60): 550.9 J/(mol K)
Rotational constants (GHz): 0.636, 0.252, 0.209

48
C16H30N2
H 2.6098 -0.0268 0.0747
C -0.7966 0.4928 0.5484
H 1.1935 -3.6103 0.4771
H 1.0354 1.5337 0.7536
H -5.2283 2.1418 -0.8129
H 2.5063 0.3623 -2.1494
C 0.5668 -1.4434 -2.8398
H -0.5268 0.3035 -2.2087
C 0.9721 0.0245 2.2359
C -3.2083 2.8915 -1.2021
H 2.0208 -2.8767 2.7913
H 0.5524 0.5931 -3.5587
H 1.4534 1.5990 -1.4862
H -0.2053 -1.7917 -3.5285
C 1.5422 0.5241 -1.6549
C 1.5999 -0.1955 -0.2927
H -2.6347 3.7761 -0.9196
N 3.1100 -1.2485 1.9381
C 2.4105 -0.2062 2.6810
H 2.3760 -0.4283 3.7582
H 0.3842 -0.8634 2.4658
H -0.9156 2.4754 0.1404
C -2.6359 1.6495 -0.5019
H -4.1061 1.0515 1.1478
H 0.5679 0.8036 2.8889
H 0.5706 -3.2564 -1.6724
H 0.3433 -2.2986 1.2222
H 2.4840 -2.0185 -0.9078
H -4.9306 3.6569 0.0548
H -1.3106 0.5190 1.5214
H -0.5471 -2.0367 -1.1057
H -2.9305 0.7436 -1.0395
C -4.4691 2.7475 -0.3211
C 0.7199 0.4823 0.7860
H -3.3154 2.8664 -2.2836
C 1.5093 -1.7353 -0.4886
H 2.9812 0.7187 2.5620
C 2.4254 -2.5290 1.8273
C 0.4581 -2.1805 -1.5144
H -1.1158 -0.4307 0.0611
H 3.1864 -3.2509 1.5276
H 1.5332 -1.6715 -3.3011
N -1.2121 1.6080 -0.2935
C 1.3032 -2.5652 0.7811
H 4.0155 -1.3948 2.3605
H -3.1650 2.5349 1.4247
C 0.4549 0.0552 -2.6132
C -3.6324 1.9042 0.6659

C1CC(NC[C@H]2CCNCC[C@H]3CCCC[C@@H]32)C1, C16H30N2

Harmonic vibrations (cm^-1): 33, 35, 49, 85, 88, 109, 147, 180, 185, 194, 223, 236, 267, 284, 326, 358, 369, 406, 424, 432, 456, 481, 486, 511, 548, 594, 613, 648, 735, 771, 772, 789, 799, 814, 824, 841, 869, 886, 912, 915, 934, 936, 940, 957, 962, 988, 992, 993, 1005, 1032, 1050, 1063, 1077, 1083, 1104, 1105, 1122, 1128, 1151, 1169, 1174, 1183, 1190, 1193, 1201, 1216, 1230, 1233, 1249, 1254, 1256, 1262, 1268, 1275, 1288, 1293, 1308, 1310, 1313, 1331, 1332, 1346, 1356, 1369, 1372, 1379, 1384, 1388, 1390, 1402, 1404, 1407, 1420, 1424, 1472, 1476, 1478, 1479, 1489, 1490, 1495, 1496, 1505, 1510, 1513, 1517, 1521, 1535, 2940, 2943, 2961, 2967, 2984, 3008, 3011, 3020, 3026, 3032, 3037, 3043, 3052, 3056, 3058, 3060, 3062, 3063, 3068, 3072, 3074, 3076, 3082, 3093, 3095, 3118, 3122, 3136, 3483, 3552
Zero-point energy: 1179.2 kJ/mol
Entropy at 298.15 K (vibrations below 60 cm^-1 counted as 60): 554.4 J/(mol K)
Rotational constants (GHz): 0.716, 0.222, 0.188

48
C16H30N2
H -1.0931 -2.1268 3.1091
H 1.9695 2.6399 0.9395
H 0.3381 -0.7259 -1.3278
H 0.6253 -0.7952 1.0551
C -0.6992 0.5569 0.0489
C -0.5750 -1.1953 3.3841
H -2.5329 -1.8822 -3.4521
H -1.0688 -2.5637 -2.7760
H 1.9004 2.7996 -1.4333
C -1.7576 -0.7855 -1.7718
H -0.3879 2.2334 1.3392
H 1.4920 -0.6150 3.6495
H -0.9726 -1.4636 0.7740
H -2.0839 -1.4278 -0.9533
H 0.1577 -2.7426 5.4171
C -0.8323 -0.8667 4.8649
C -0.4926 -0.0143 -1.3759
H 1.3776 -2.3487 3.2537
H -1.7877 -1.1548 5.2982
C 0.4180 -1.7054 5.2137
H 1.0679 -1.3413 6.0048
H -2.5627 -0.0613 -1.9265
C -0.1445 1.0191 -2.4842
C -1.5585 -1.6231 -3.0343
H -0.3389 1.1941 -4.6302
N 2.2379 0.9944 -0.3856
H 3.1927 0.8216 -0.1089
H 1.5077 1.7698 -3.6207
H 0.3240 -1.1724 -4.0124
H -0.5411 1.9981 -2.1982
H 1.7707 0.1674 -2.9546
H 1.6667 1.0377 1.6093
H -1.8639 0.9322 -3.8162
C 2.2240 1.7695 -1.6274
H -1.7644 0.8204 0.1139
H -1.7668 0.1346 2.4433
C -0.7212 -0.8636 -4.0754
C 1.3641 1.1566 -2.7254
C 1.5433 1.6501 0.7157
C 0.8873 -1.5162 3.7534
H -1.0534 -1.1051 -5.0851
C 0.0625 1.8298 0.4316
C -0.8126 0.6358 -3.8210
C -0.4392 -0.5491 1.0693
H 3.2434 1.8387 -2.0132
N -0.7892 -0.1365 2.4235
H -0.0773 2.5882 -0.3396
H -0.6535 0.1941 5.0373

C1CC(NC[C@H]2CCNCC[C@@H]3CCCC[C@H]32)C1, C16H30N2

Harmonic vibrations (cm^-1): 31, 37, 62, 91, 98, 125, 142, 175, 197, 207, 220, 263, 275, 304, 324, 335, 348, 396, 406, 447, 454, 467, 493, 501, 525, 529, 613, 670, 731, 742, 760, 772, 797, 806, 822, 853, 863, 871, 907, 912, 922, 934, 940, 966, 968, 972, 985, 1006, 1027, 1037, 1052, 1073, 1083, 1083, 1094, 1103, 1116, 1121, 1146, 1152, 1181, 1185, 1190, 1195, 1204, 1209, 1238, 1246, 1247, 1257, 1261, 1269, 1276, 1280, 1287, 1294, 1320, 1323, 1328, 1333, 1341, 1346, 1351, 1368, 1372, 1381, 1385, 1390, 1394, 1398, 1407, 1413, 1422, 1430, 1478, 1479, 1479, 1486, 1489, 1490, 1491, 1494, 1495, 1504, 1505, 1507, 1514, 1517, 2952, 2954, 2966, 2978, 2986, 3006, 3008, 3014, 3016, 3019, 3019, 3031, 3046, 3058, 3058, 3061, 3063, 3065, 3068, 3070, 3071, 3074, 3079, 3084, 3088, 3115, 3119, 3135, 3502, 3557
Zero-point energy: 1178.7 kJ/mol
Entropy at 298.15 K (vibrations below 60 cm^-1 counted as 60): 551.3 J/(mol K)
Rotational constants (GHz): 0.649, 0.250, 0.215

48
C16H30N2
H -2.8130 3.0721 0.0473
C 0.0367 0.0539 0.4994
N 2.3047 0.4534 1.5571
H 0.8332 -3.2052 -1.2696
H 3.6463 2.1988 0.1143
H 0.1253 -1.2159 2.2710
C -2.0160 1.4427 1.1887
H 4.8172 -1.2913 0.6104
C -1.5464 -0.9944 -1.8327
C 0.4203 -2.4746 0.5671
H 2.9423 1.5520 -1.3908
C -1.2500 0.7627 0.0513
H 1.0842 1.9193 0.7507
N 0.3329 -2.4166 -0.8876
H -1.3055 -1.4434 1.3145
C -3.3597 0.6782 -1.2909
H 0.5617 -0.2050 -0.4206
H -2.3760 0.6798 1.8885
C 0.9669 0.9760 1.2932
H 4.9220 0.2644 1.4738
C -1.0164 -2.3855 -1.4502
H -3.7447 2.7047 1.4883
H -4.9281 1.9995 -0.6074
H -0.9404 1.5535 -0.6473
H 0.5256 1.2193 2.2608
H -0.7415 -0.4332 -2.3150
C 4.8719 0.5730 -0.6923
H 4.8606 -0.0571 -1.5797
C -2.2073 -0.1583 -0.7285
H 1.4834 -2.5055 0.8166
H -2.9578 1.4137 -1.9966
H -2.3060 -1.1653 -2.6011
H -2.6620 -0.8581 -0.0157
H -1.7427 -2.8744 -0.7841
C -4.1267 1.3915 -0.1842
H -0.9887 -2.9783 -2.3653
C 3.0665 0.1272 0.3706
C 4.5467 -0.2373 0.5828
H -4.0357 0.0335 -1.8573
H -1.3556 2.1015 1.7530
C -0.2327 -1.2647 1.2387
H -0.0369 -3.3877 0.9744
C 3.5258 1.3099 -0.5047
H 2.5916 -0.6286 -0.2687
C -3.1969 2.2510 0.6606
H 5.7798 1.1707 -0.6930
H 2.2432 -0.3627 2.1547
H -4.6019 0.6410 0.4552

C1CC(O[C@]23CCN[C@@H]2CCCN3)C1, C11H20N2O

Harmonic vibrations (cm^-1): 40, 47, 98, 111, 169, 188, 207, 262, 297, 322, 365, 399, 433, 465, 494, 527, 549, 628, 659, 708, 765, 772, 791, 794, 802, 864, 873, 899, 918, 926, 929, 938, 944, 957, 994, 999, 1012, 1064, 1070, 1098, 1107, 1143, 1147, 1156, 1175, 1189, 1193, 1199, 1210, 1236, 1248, 1249, 1257, 1259, 1275, 1291, 1294, 1308, 1316, 1343, 1348, 1375, 1380, 1399, 1405, 1424, 1477, 1480, 1484, 1490, 1492, 1495, 1498, 1511, 1517, 1519, 2994, 3014, 3022, 3038, 3049, 3059, 3060, 3068, 3076, 3077, 3087, 3090, 3102, 3105, 3119, 3126, 3131, 3142, 3510, 3531
Zero-point energy: 811.4 kJ/mol
Entropy at 298.15 K (vibrations below 60 cm^-1 counted as 60): 461.5 J/(mol K)
Rotational constants (GHz): 1.040, 0.576, 0.456

34
C11H20N2O
O -0.3006 -0.3613 -0.2482
C -0.5699 1.9159 0.2803
H -1.3872 3.1446 -1.2868
H -1.2667 1.4279 -1.6837
H 0.7650 -4.2346 0.0264
C 0.2385 -1.6419 -0.0712
H 0.9882 1.1576 2.4432
H -1.2058 1.6027 3.1106
H -1.5550 -2.4048 0.8666
H -2.2579 0.8799 0.5431
H 0.7836 -2.7093 -1.9906
N 1.6514 1.0313 -0.0904
H 1.3034 -1.5939 0.1795
C -1.1878 0.9095 2.2708
C 0.6227 2.4867 -1.7843
C 1.5691 1.3173 -1.5284
H 2.3293 0.3042 0.0948
H -0.9422 -2.3686 -1.7166
H -1.8053 0.0534 2.5348
C -0.7662 2.2556 -1.1780
C 0.2779 0.4953 1.9512
H 2.5703 1.5702 -1.8753
H -0.0651 2.7547 0.7705
H -0.1315 -2.7722 1.8730
H 0.5455 2.6511 -2.8594
H 1.0573 3.3874 -1.3450
C -0.1769 -3.7347 -0.1910
H 1.2237 0.4447 -2.0949
H -0.9407 -4.4825 -0.3832
C -0.4909 -2.6404 0.8542
N -1.7460 1.5776 1.0702
C 0.0053 -2.6113 -1.2371
C 0.3627 0.7156 0.4490
H 0.5016 -0.5279 2.2461

C1CC(O[C@H]2C[C@H]3CCCN[C@H]3N2)C1, C11H20N2O

Harmonic vibrations (cm^-1): 34, 44, 79, 110, 158, 191, 202, 278, 332, 340, 382, 393, 428, 467, 509, 562, 601, 628, 647, 679, 761, 770, 798, 805, 859, 877, 886, 906, 913, 929, 933, 952, 956, 989, 1012, 1029, 1059, 1075, 1081, 1091, 1100, 1132, 1149, 1154, 1171, 1190, 1192, 1204, 1229, 1249, 1251, 1254, 1265, 1273, 1283, 1294, 1318, 1325, 1336, 1359, 1368, 1371, 1376, 1395, 1404, 1412, 1422, 1458, 1478, 1479, 1487, 1490, 1492, 1496, 1511, 1518, 2919, 2949, 2996, 3014, 3029, 3045, 3045, 3058, 3067, 3072, 3075, 3077, 3089, 3095, 3118, 3129, 3132, 3142, 3549, 3563
Zero-point energy: 812.2 kJ/mol
Entropy at 298.15 K (vibrations below 60 cm^-1 counted as 60): 462.3 J/(mol K)
Rotational constants (GHz): 1.829, 0.338, 0.325

34
C11H20N2O
C 1.3931 -1.0907 -1.8262
C 1.3191 -2.5744 -2.2543
C -1.1068 2.9789 1.3509
C -1.6078 0.8897 0.2418
H -1.4549 0.4886 3.7093
O 1.1964 -0.7564 -0.4783
H -0.6936 2.4799 -0.6082
N -1.0789 -0.0442 -0.7431
C -1.7009 1.0422 2.8009
H -0.4242 -1.9743 -0.2651
H 3.4956 -1.3460 -1.4567
C -0.1356 -0.9371 -0.0588
H 0.6244 0.0468 1.6736
H -2.3549 -0.5923 1.5727
C -0.2165 -0.6010 1.4336
C 2.5266 -2.2847 -3.1760
C 2.8505 -1.0621 -2.2870
C -0.8647 2.3138 2.6959
H 0.7575 -0.4713 -2.4637
H 3.2850 -3.0566 -3.2710
H 3.2256 -0.1547 -2.7529
C -1.5439 0.1423 1.5786
N -0.7316 2.0431 0.3019
H 2.2015 -1.9810 -4.1693
H -2.1640 3.2864 1.2840
H -2.6399 1.1598 -0.0274
H 0.4007 -2.9453 -2.7051
H 0.1980 2.0826 2.7795
H -2.7534 1.3281 2.8844
H -0.4970 3.8756 1.2486
H 1.6095 -3.2146 -1.4211
H -1.1212 2.9954 3.5083
H -1.8325 -0.5744 -1.1553
H -0.1611 -1.4925 2.0554